Calculated positions (Å) and forces (kJ/mol/Å, ±0.9), distorted molecules. Atoms in the order of the SMILES, hydrogens last

## CO[C@@H](F)CS(C)(=O)=O

Energy above the relaxed shape: 777.7 kJ/mol

{"atoms": ["C", "O", "C", "F", "C", "S", "C", "O", "O", "H", "H", "H", "H", "H", "H", "H", "H", "H"],
 "positions": [[2.452, 0.493, -0.435], [0.987, 0.698, -0.345], [0.405, 0.587, 1.114], [0.519, 1.893, 1.555], [-0.87, 0.612, 0.849], [-1.379, -1.237, 0.294], [-1.446, -0.766, -1.541], [-0.382, -1.984, 0.565], [-2.831, -1.185, 0.416], [2.84, 1.448, 0.18], [2.886, 0.613, -1.256], [2.644, -0.263, 0.062], [0.997, -0.089, 1.445], [-1.344, 1.305, 0.261], [-1.394, 0.597, 1.746], [-1.66, -1.713, -1.831], [-2.133, -0.202, -1.795], [-0.291, -0.685, -1.901]],
 "forces": [[-558.8, 910.2, 573.8], [62.9, -78.3, 35.3], [497.1, 744.8, -656.7], [214.7, 43.5, 170.5], [-816.8, -679.4, 26.5], [-1337.6, 1714.3, -806.2], [1075.3, -564.8, 347.3], [1165.3, -1120.9, 432.8], [65.5, -217.0, 201.0], [-22.2, -199.2, -96.4], [242.4, 43.8, -724.5], [220.9, -711.6, 407.2], [306.1, -412.8, 349.7], [-24.0, 139.5, -179.0], [-113.5, 26.3, 190.0], [-100.1, -290.9, -153.2], [-582.3, 581.6, -186.5], [-295.0, 70.8, 68.3]]}

## F/C=C\C=C/c1ccc(Cl)cc1

Energy above the relaxed shape: 35.9 kJ/mol

{"atoms": ["F", "C", "C", "C", "C", "C", "C", "C", "C", "Cl", "C", "C", "H", "H", "H", "H", "H", "H", "H", "H"],
 "positions": [[0.051, -2.567, 3.856], [-0.49, -2.581, 2.631], [-0.34, -1.565, 1.801], [0.383, -0.333, 2.124], [0.608, 0.728, 1.316], [0.319, 0.771, -0.13], [-0.072, 1.986, -0.674], [-0.421, 2.062, -2.018], [-0.231, 0.988, -2.872], [-0.601, 1.157, -4.564], [0.241, -0.24, -2.382], [0.483, -0.343, -1.041], [-1.011, -3.467, 2.424], [-0.864, -1.633, 0.757], [0.657, -0.233, 3.164], [1.1, 1.566, 1.752], [-0.218, 2.848, -0.109], [-0.8, 3.009, -2.426], [0.378, -1.035, -3.029], [0.906, -1.237, -0.625]],
 "forces": [[10.1, -4.6, 16.4], [41.2, 50.8, 32.5], [-71.8, 90.2, -258.0], [-40.8, 2.9, 13.9], [-9.0, -158.0, -47.1], [34.8, -46.7, -59.2], [-39.6, -135.1, -126.3], [2.3, 78.2, -76.4], [-12.8, -19.2, 10.8], [5.9, -5.7, 26.5], [-63.9, 187.6, 43.3], [27.2, 107.9, 187.2], [-59.6, -94.3, -16.9], [103.5, -2.8, 214.0], [13.6, -0.8, 5.4], [12.5, 60.9, 11.8], [-5.6, 111.3, 110.9], [22.1, -51.6, 17.3], [30.7, -135.4, -104.9], [-0.8, -35.8, -1.3]]}

## CC(=O)/C(=C/c1ccco1)C1CC1

Energy above the relaxed shape: 31.6 kJ/mol

{"atoms": ["C", "C", "O", "C", "C", "C", "C", "C", "C", "O", "C", "C", "C", "H", "H", "H", "H", "H", "H", "H", "H", "H", "H", "H", "H"],
 "positions": [[-2.575, -0.811, 2.008], [-1.102, -0.504, 2.15], [-0.569, -0.55, 3.242], [-0.304, -0.125, 0.946], [-0.951, 0.151, -0.207], [-0.4, 0.678, -1.427], [0.78, 1.254, -1.814], [0.625, 1.622, -3.181], [-0.676, 1.254, -3.605], [-1.272, 0.679, -2.486], [1.165, -0.011, 1.133], [2.103, -0.76, 0.223], [1.917, -1.206, 1.643], [-2.751, -1.578, 1.255], [-2.94, -1.153, 2.972], [-3.13, 0.079, 1.714], [-2.021, -0.001, -0.256], [1.639, 1.405, -1.189], [1.348, 2.102, -3.816], [-1.191, 1.317, -4.447], [1.512, 0.947, 1.501], [1.658, -1.361, -0.556], [3.036, -0.286, -0.046], [2.713, -1.033, 2.35], [1.344, -2.104, 1.814]],
 "forces": [[-2.6, 0.1, 2.2], [1.4, -0.3, 0.9], [-0.7, 0.0, -1.7], [2.6, 1.1, 0.8], [-5.5, -0.4, -3.4], [-13.5, 15.4, -64.2], [-19.0, 5.8, -44.3], [-170.3, -32.4, -105.2], [439.9, -25.4, 624.6], [-35.1, 15.1, -89.1], [-1.9, -1.5, 0.3], [3.8, 0.4, -1.6], [0.8, 1.6, -0.9], [0.2, -0.1, -0.4], [0.6, 0.4, -1.8], [0.8, -0.4, 0.2], [-0.2, 0.0, -0.3], [2.2, 2.0, -4.2], [9.9, 2.2, 4.7], [-211.0, 17.2, -318.8], [0.0, 1.4, 0.5], [0.1, 0.4, 0.1], [-2.3, -1.3, 0.5], [-0.4, -0.1, -0.1], [0.1, -1.1, 0.8]]}